**Conformers, calculated (gas phase, atoms numbered as in the SMILES, hydrogens last, ±0.1 kcal/mol)**

COc1cc2cccc(Cl)c2[nH]1:

conformer  shape              relative energy (kcal/mol)
1          C1-O2-C3-C4 0°     0.00
2          C1-O2-C3-C4 -179°  4.03

C1CO[C@@H](/N=N/C2CCOCC2)C1:

conformer  shape                                                      relative energy (kcal/mol)
1          O3-C4-N5-N6 -134°; N5-N6-C7-C8 -123°; N6 on C7 equatorial  0.00
2          O3-C4-N5-N6 -127°; N5-N6-C7-C8 -114°; N6 on C7 equatorial  0.05
3          O3-C4-N5-N6 -131°; N5-N6-C7-C8 121°; N6 on C7 axial        0.90
4          O3-C4-N5-N6 -132°; N5-N6-C7-C8 1°; N6 on C7 equatorial     0.97
5          O3-C4-N5-N6 12°; N5-N6-C7-C8 121°; N6 on C7 axial          2.12

CC(C)[C@@H]1C[C@@H]1/C=C/O:

conformer  shape                                                  relative energy (kcal/mol)
1          C1-C2-C4-C5 157°; C5-C6-C7-C8 27°; C7-C8-O9-H23 0°     0.00
2          C1-C2-C4-C5 153°; C5-C6-C7-C8 150°; C7-C8-O9-H23 0°    0.06
3          C1-C2-C4-C5 -84°; C5-C6-C7-C8 148°; C7-C8-O9-H23 178°  1.06
4          C1-C2-C4-C5 -80°; C5-C6-C7-C8 27°; C7-C8-O9-H23 -178°  1.18
5          C1-C2-C4-C5 -114°; C5-C6-C7-C8 -141°; C7-C8-O9-H23 1°  3.97